**Conformers, computed (isolated molecules, atoms numbered as in the SMILES, hydrogens last, machine-learned potential, ±0.004 eV)**

C[P@@](CO)N[C@@]1(C#N)CC[C@@H](O)O[C@@H](Cl)N1:

conformer,shape,ΔE (eV)
1,C1-P2-C3-O4 54°; P2-C3-O4-H22 50°; C1-P2-N5-C6 145°; P2-N5-C6-C7 61°; C10-C11-O12-H29 -178°,0.000
2,C1-P2-C3-O4 52°; P2-C3-O4-H22 170°; C1-P2-N5-C6 105°; P2-N5-C6-C7 64°; C10-C11-O12-H29 57°; hydrogen bond O12-H···N16 2.28 Å,0.016
3,C1-P2-C3-O4 -179°; P2-C3-O4-H22 -55°; C1-P2-N5-C6 175°; P2-N5-C6-C7 -168°; C10-C11-O12-H29 170°; hydrogen bond O4-H···N16 2.05 Å,0.026
4,C1-P2-C3-O4 -72°; P2-C3-O4-H22 -70°; C1-P2-N5-C6 131°; P2-N5-C6-C7 63°; C10-C11-O12-H29 58°; hydrogen bond O12-H···N16 2.28 Å,0.064
5,C1-P2-C3-O4 37°; P2-C3-O4-H22 67°; C1-P2-N5-C6 -46°; P2-N5-C6-C7 52°; C10-C11-O12-H29 173°; hydrogen bond O4-H···N16 2.02 Å,0.114

C[P@@](CO)N[C@]1(C#N)CC[C@@H](O)O[C@@H](Cl)N1:

conformer,shape,ΔE (eV)
1,C1-P2-C3-O4 49°; P2-C3-O4-H22 131°; C1-P2-N5-C6 -70°; P2-N5-C6-C7 -71°; C10-C11-O12-H29 -177°; hydrogen bond N16-H···O4 1.98 Å,0.000
2,C1-P2-C3-O4 -73°; P2-C3-O4-H22 -70°; C1-P2-N5-C6 159°; P2-N5-C6-C7 67°; C10-C11-O12-H29 -179°,0.019
3,C1-P2-C3-O4 47°; P2-C3-O4-H22 139°; C1-P2-N5-C6 -71°; P2-N5-C6-C7 -71°; C10-C11-O12-H29 58°; hydrogen bond N16-H···O4 1.97 Å,0.020
4,C1-P2-C3-O4 60°; P2-C3-O4-H22 -76°; C1-P2-N5-C6 149°; P2-N5-C6-C7 -72°; C10-C11-O12-H29 172°,0.060
5,C1-P2-C3-O4 59°; P2-C3-O4-H22 30°; C1-P2-N5-C6 154°; P2-N5-C6-C7 -62°; C10-C11-O12-H29 85°,0.132

COC(=O)C/C=C/C(=O)CCN:

conformer,shape,ΔE (eV)
1,C1-O2-C3-O4 0°; O2-C3-C5-C6 -168°; C3-C5-C6-C7 131°; C6-C7-C8-O9 180°; C7-C8-C10-C11 -177°,0.000
2,C1-O2-C3-O4 0°; O2-C3-C5-C6 167°; C3-C5-C6-C7 -127°; C6-C7-C8-O9 -177°; C7-C8-C10-C11 -179°,0.010
3,C1-O2-C3-O4 0°; O2-C3-C5-C6 -165°; C3-C5-C6-C7 131°; C6-C7-C8-O9 -179°; C7-C8-C10-C11 176°,0.033
4,C1-O2-C3-O4 1°; O2-C3-C5-C6 58°; C3-C5-C6-C7 119°; C6-C7-C8-O9 0°; C7-C8-C10-C11 -178°,0.040

O=[N+]([O-])[C@@H](Br)C[SiH3]:

conformer,shape,ΔE (eV)
1,O1-N2-C4-Br5 101°; N2-C4-C6-Si7 178°,0.000
2,O1-N2-C4-Br5 109°; N2-C4-C6-Si7 62°,0.004
3,O1-N2-C4-Br5 -81°; N2-C4-C6-Si7 -55°,0.018

Nc1ccc([C@@H]2C[C@@H]2/C=C/[SiH3])cc1:

conformer,shape,ΔE (eV)
1,H14-N1-C2-C3 -156°; C4-C5-C6-C7 140°; C7-C8-C9-C10 147°,0.000
2,H14-N1-C2-C3 -27°; C4-C5-C6-C7 144°; C7-C8-C9-C10 148°,0.000
3,H14-N1-C2-C3 157°; C4-C5-C6-C7 143°; C7-C8-C9-C10 146°,0.002
4,H14-N1-C2-C3 156°; C4-C5-C6-C7 139°; C7-C8-C9-C10 148°,0.002
5,H14-N1-C2-C3 157°; C4-C5-C6-C7 0°; C7-C8-C9-C10 13°,0.070

Nc1ccc([C@@H]2C[C@@H]2/C=C\[SiH3])cc1:

conformer,shape,ΔE (eV)
1,H14-N1-C2-C3 27°; C4-C5-C6-C7 141°; C7-C8-C9-C10 148°,0.000
2,H14-N1-C2-C3 -156°; C4-C5-C6-C7 141°; C7-C8-C9-C10 146°,0.002
3,H14-N1-C2-C3 -157°; C4-C5-C6-C7 -39°; C7-C8-C9-C10 148°,0.002
4,H14-N1-C2-C3 -27°; C4-C5-C6-C7 147°; C7-C8-C9-C10 150°,0.003
5,H14-N1-C2-C3 -27°; C4-C5-C6-C7 -18°; C7-C8-C9-C10 47°,0.089